Calculated reaction enthalpies from bond strengths (isolated molecules, 298.15 K, bond dissociation enthalpies in kJ/mol, from a machine-learned potential, ±2 kJ/mol):

COC(=O)c1nc(C(C)(C)C)co1 + CCl -> CC + COC(=O)c1nc(C(C)(C)Cl)co1
Broken: C-C in COC(=O)c1nc(C(C)(C)C)co1 325.3, C-Cl in CCl 349.7
Formed: C-C in CC 376.5, C-Cl in COC(=O)c1nc(C(C)(C)Cl)co1 308.0
ΔH = 675.0 - 684.5 = -9.5 kJ/mol

NCCOC(=O)c1cccc(C(F)(F)F)c1 + O -> OC(F)(F)F + NCCOC(=O)c1ccccc1
Broken: C-C in NCCOC(=O)c1cccc(C(F)(F)F)c1 461.5, O-H in O 496.4
Formed: C-O in OC(F)(F)F 479.6, C-H in NCCOC(=O)c1ccccc1 472.4
ΔH = 957.9 - 952.0 = 5.9 kJ/mol

NC(=O)C1C2CCCC21 + Cl -> ClC1C2CCCC12 + NC=O
Broken: C-C in NC(=O)C1C2CCCC21 407.9, Cl-H in Cl 431.1
Formed: C-Cl in ClC1C2CCCC12 378.2, C-H in NC=O 392.6
ΔH = 839.0 - 770.8 = 68.2 kJ/mol

CCCC(=O)c1cccc(Cl)c1 + Cl -> CCl + CCC(=O)c1cccc(Cl)c1
Broken: C-C in CCCC(=O)c1cccc(Cl)c1 375.3, Cl-H in Cl 431.1
Formed: C-Cl in CCl 349.7, C-H in CCC(=O)c1cccc(Cl)c1 426.1
ΔH = 806.4 - 775.8 = 30.6 kJ/mol

FCNC1CCC(C(F)(F)F)N1 + ClCl -> FC(Cl)NC1CCC(C(F)(F)F)N1 + Cl
Broken: C-H in FCNC1CCC(C(F)(F)F)N1 419.2, Cl-Cl in ClCl 242.0
Formed: C-Cl in FC(Cl)NC1CCC(C(F)(F)F)N1 352.2, H-Cl in Cl 431.1
ΔH = 661.2 - 783.3 = -122.1 kJ/mol